**Computed isomers (gas phase, 298.15 K, ±0.5 kcal/mol)**

**C7H4ClF3S**

isomer	enthalpy above the lowest of these (kcal/mol)
FC(F)(F)c1ccc(S)cc1Cl	0.0
FC(F)(F)Sc1ccccc1Cl	7.2

**C3H4FNO4**

isomer	enthalpy above the lowest of these (kcal/mol)
O=C(O)N(CF)C(=O)O	0.0
O=C(O)CN(F)C(=O)O	55.5
CC(=O)ON(F)C(=O)O	95.1